Molecules relaxed and distorted: calculated positions (Å); atoms in the order of the SMILES, hydrogens last

C=CO[C@@H]([SiH3])/C=C/OC(F)(F)F:

0.254 eV higher:
atom  x (Å)   y (Å)   z (Å)
C1    -0.095  -2.062  1.721
C2    -1.339  -1.587  1.767
O3    -1.968  -0.784  0.868
C4    -1.216  -0.356  -0.273
Si5   -2.588  0.191   -1.528
C6    -0.235  0.715   0.077
C7    1.014   0.706   -0.367
O8    1.847   1.786   -0.117
C9    3.153   1.575   -0.370
F10   3.646   0.561   0.342
F11   3.810   2.671   -0.060
F12   3.377   1.290   -1.655
H13   0.609   -1.828  0.940
H14   0.231   -2.705  2.522
H15   -2.012  -1.824  2.578
H16   -0.696  -1.215  -0.717
H17   -3.166  1.467   -0.938
H18   -3.499  -0.782  -1.771
H19   -1.806  0.639   -2.753
H20   -0.591  1.550   0.667
H21   1.445   -0.093  -0.955

Relaxed:
atom  x (Å)   y (Å)   z (Å)
C1    -0.095  -2.062  1.721
C2    -1.339  -1.587  1.767
O3    -1.968  -0.784  0.868
C4    -1.216  -0.356  -0.273
Si5   -2.509  0.276   -1.508
C6    -0.235  0.715   0.077
C7    1.014   0.706   -0.367
O8    1.847   1.786   -0.117
C9    3.153   1.575   -0.370
F10   3.646   0.561   0.342
F11   3.810   2.671   -0.060
F12   3.377   1.290   -1.655
H13   0.609   -1.828  0.940
H14   0.231   -2.705  2.522
H15   -2.012  -1.824  2.578
H16   -0.696  -1.215  -0.717
H17   -3.166  1.467   -0.938
H18   -3.499  -0.782  -1.771
H19   -1.806  0.639   -2.753
H20   -0.591  1.550   0.667
H21   1.445   -0.093  -0.955

CC(=O)[C@@H]1CC[C@H]([S@@](C)=O)C1:

Relaxed:
atom  x (Å)   y (Å)   z (Å)
C1    -0.499  -1.983  2.035
C2    -1.171  -0.766  1.452
O3    -2.275  -0.829  0.957
C4    -0.403  0.550   1.522
C5    -1.065  1.644   0.690
C6    -0.614  1.335   -0.746
C7    0.754   0.633   -0.606
S8    0.697   -1.012  -1.374
C9    0.711   -0.436  -3.075
O10   2.011   -1.659  -1.134
C11   0.997   0.458   0.900
H12   0.071   -1.736  2.930
H13   -1.249  -2.737  2.256
H14   0.202   -2.390  1.304
H15   -0.337  0.806   2.583
H16   -0.679  2.614   1.007
H17   -2.147  1.646   0.791
H18   -0.549  2.226   -1.368
H19   -1.338  0.660   -1.207
H20   1.578   1.158   -1.091
H21   1.626   0.133   -3.233
H22   0.706   -1.320  -3.707
H23   -0.172  0.168   -3.271
H24   1.599   1.291   1.261
H25   1.544   -0.457  1.126

2.021 eV higher:
atom  x (Å)   y (Å)   z (Å)
C1    -0.574  -2.031  2.049
C2    -1.210  -0.790  1.446
O3    -2.284  -0.843  0.966
C4    -0.408  0.563   1.539
C5    -1.116  1.605   0.645
C6    -0.615  1.338   -0.747
C7    0.807   0.591   -0.579
S8    0.698   -0.979  -1.295
C9    0.704   -0.447  -3.037
O10   1.943   -1.600  -1.200
C11   1.001   0.475   0.868
H12   0.094   -1.706  2.930
H13   -1.257  -2.674  2.324
H14   0.245   -2.422  1.342
H15   -0.365  0.767   2.555
H16   -0.708  2.679   1.075
H17   -2.112  1.674   0.732
H18   -0.583  2.173   -1.325
H19   -1.396  0.632   -1.228
H20   1.558   1.162   -1.117
H21   1.731   0.131   -3.225
H22   0.641   -1.383  -3.714
H23   -0.227  0.214   -3.233
H24   1.610   1.333   1.283
H25   1.523   -0.449  1.099

O=C(O)CC(=S)[C@@H]1CO1:

4.806 eV higher:
atom  x (Å)   y (Å)   z (Å)
O1    -0.522  -2.275  -0.133
C2    -1.106  -1.350  -0.342
O3    -2.138  -1.255  -1.437
C4    -1.091  0.031   0.370
C5    0.053   0.008   1.233
S6    0.193   -0.009  2.997
C7    1.390   0.195   0.527
C8    1.438   1.560   -0.346
O9    1.401   0.124   -1.068
H10   -1.956  -2.223  -1.804
H11   -2.130  0.204   1.063
H12   -1.266  0.880   -0.438
H13   2.113   -0.134  0.897
H14   2.479   1.795   -0.476
H15   0.769   2.137   -0.577

Relaxed:
atom  x (Å)   y (Å)   z (Å)
O1    -0.455  -2.244  -0.172
C2    -1.136  -1.288  -0.424
O3    -2.046  -1.266  -1.416
C4    -1.128  0.019   0.333
C5    0.099   0.119   1.192
S6    0.069   0.043   2.808
C7    1.379   0.299   0.465
C8    1.553   1.470   -0.410
O9    1.330   0.176   -0.958
H10   -2.010  -2.135  -1.835
H11   -2.021  0.065   0.952
H12   -1.169  0.829   -0.395
H13   2.254   -0.125  0.938
H14   2.548   1.870   -0.548
H15   0.733   2.169   -0.527